A relaxed molecule: calculated positions (nm); atoms in the order of the SMILES, hydrogens last

28
C11H12N2O3
C 0.2647 -0.0864 -0.1645
C 0.1567 -0.1914 -0.1862
C 0.0202 -0.1424 -0.1430
C -0.0924 -0.2469 -0.1450
O -0.1394 -0.3212 -0.2269
N -0.1187 -0.2266 -0.0117
C -0.0077 -0.1339 0.0107
C -0.0442 0.0004 0.0666
C -0.1652 0.0614 0.0331
C -0.1963 0.1878 0.0809
C -0.1046 0.2520 0.1629
N -0.1368 0.3857 0.2141
O -0.2434 0.4350 0.1806
O -0.0548 0.4396 0.2871
C 0.0162 0.1942 0.1983
C 0.0455 0.0676 0.1494
H 0.2718 -0.0584 -0.0592
H 0.2430 0.0039 -0.2214
H 0.3623 -0.1233 -0.1956
H 0.1809 -0.2826 -0.1310
H 0.1514 -0.2193 -0.2915
H -0.0078 -0.0506 -0.1947
H -0.1736 -0.2806 0.0532
H 0.0738 -0.1779 0.0686
H -0.2355 0.0091 -0.0303
H -0.2891 0.2368 0.0562
H 0.0842 0.2476 0.2628
H 0.1391 0.0204 0.1764

SMILES: CC[C@H]1C(=O)N[C@@H]1c1ccc([N+](=O)[O-])cc1